Conformers, calculated (gas phase, atoms numbered as in the SMILES, hydrogens last, ±0.1 kcal/mol)

O=C(Nc1ccccc1)N[C@H]1CC[C@@H]2CCCC[C@H]21

| conformer | shape | ΔE (kcal/mol) |
| --- | --- | --- |
| 1 | O1-C2-N3-C4 170°; C2-N3-C4-C5 -124°; O1-C2-N10-C11 -11°; C2-N10-C11-C12 159°; C13 on C14 equatorial; C11 on C19 equatorial | 0.00 |
| 2 | O1-C2-N3-C4 -176°; C2-N3-C4-C5 -57°; O1-C2-N10-C11 -8°; C2-N10-C11-C12 156°; C13 on C14 equatorial; C11 on C19 equatorial | 0.13 |
| 3 | O1-C2-N3-C4 2°; C2-N3-C4-C5 0°; O1-C2-N10-C11 -12°; C2-N10-C11-C12 158°; C13 on C14 equatorial; C11 on C19 equatorial | 0.55 |
| 4 | O1-C2-N3-C4 0°; C2-N3-C4-C5 11°; O1-C2-N10-C11 -9°; C2-N10-C11-C12 76°; C13 on C14 equatorial; C11 on C19 equatorial | 1.18 |

O=C(Nc1ccccc1)N[C@H]1CC[C@H]2CCCC[C@H]2C1

| conformer | shape | ΔE (kcal/mol) |
| --- | --- | --- |
| 1 | O1-C2-N3-C4 -176°; C2-N3-C4-C5 -52°; O1-C2-N10-C11 9°; C2-N10-C11-C12 74° | 0.00 |
| 2 | O1-C2-N3-C4 -1°; C2-N3-C4-C5 11°; O1-C2-N10-C11 -11°; C2-N10-C11-C12 162° | 0.25 |
| 3 | O1-C2-N3-C4 1°; C2-N3-C4-C5 -11°; O1-C2-N10-C11 11°; C2-N10-C11-C12 73° | 0.72 |
| 4 | O1-C2-N3-C4 -2°; C2-N3-C4-C5 14°; O1-C2-N10-C11 -12°; C2-N10-C11-C12 168° | 1.10 |
| 5 | O1-C2-N3-C4 1°; C2-N3-C4-C5 4°; O1-C2-N10-C11 163°; C2-N10-C11-C12 172° | 1.31 |

O=C(Nc1ccccc1)N[C@H]1CC[C@@H]2CCCC[C@@H]2C1

| conformer | shape | ΔE (kcal/mol) |
| --- | --- | --- |
| 1 | O1-C2-N3-C4 -1°; C2-N3-C4-C5 -7°; O1-C2-N10-C11 11°; C2-N10-C11-C12 74°; N10 on C11 equatorial; C15 on C14 equatorial; C18 on C19 axial; C13 on C14 axial; C20 on C19 equatorial | 0.00 |
| 2 | O1-C2-N3-C4 -172°; C2-N3-C4-C5 -59°; O1-C2-N10-C11 -1°; C2-N10-C11-C12 156°; N10 on C11 equatorial; C15 on C14 equatorial; C18 on C19 axial; C13 on C14 axial; C20 on C19 equatorial | 0.21 |
| 3 | O1-C2-N3-C4 -176°; C2-N3-C4-C5 -54°; O1-C2-N10-C11 4°; C2-N10-C11-C12 -65°; N10 on C11 equatorial; C15 on C14 equatorial; C18 on C19 axial; C13 on C14 axial; C20 on C19 equatorial | 1.88 |
| 4 | O1-C2-N3-C4 2°; C2-N3-C4-C5 166°; O1-C2-N10-C11 9°; C2-N10-C11-C12 -67°; N10 on C11 equatorial; C15 on C14 equatorial; C18 on C19 axial; C13 on C14 axial; C20 on C19 equatorial | 2.19 |
| 5 | O1-C2-N3-C4 144°; C2-N3-C4-C5 -18°; O1-C2-N10-C11 141°; C2-N10-C11-C12 173°; N10 on C11 equatorial; C15 on C14 equatorial; C18 on C19 axial; C13 on C14 axial; C20 on C19 equatorial | 2.24 |

O=C(Nc1ccccc1)N[C@H]1CC[C@@H]2CCS[C@H]2NC1

| conformer | shape | ΔE (kcal/mol) |
| --- | --- | --- |
| 1 | O1-C2-N3-C4 -8°; C2-N3-C4-C5 180°; O1-C2-N10-C11 146°; C2-N10-C11-C12 -45°; hydrogen bond N3-H···N19 1.89 Å | 0.00 |
| 2 | O1-C2-N3-C4 -9°; C2-N3-C4-C5 -180°; O1-C2-N10-C11 145°; C2-N10-C11-C12 -45°; hydrogen bond N3-H···N19 1.89 Å | 0.00 |
| 3 | O1-C2-N3-C4 0°; C2-N3-C4-C5 174°; O1-C2-N10-C11 1°; C2-N10-C11-C12 73° | 0.81 |
| 4 | O1-C2-N3-C4 -2°; C2-N3-C4-C5 6°; O1-C2-N10-C11 -14°; C2-N10-C11-C12 155° | 2.34 |
| 5 | O1-C2-N3-C4 -3°; C2-N3-C4-C5 -178°; O1-C2-N10-C11 -169°; C2-N10-C11-C12 160° | 3.28 |

O=C(Nc1ccccc1)N[C@H]1CC[C@@H]2CCS[C@@H]2NC1

| conformer | shape | ΔE (kcal/mol) |
| --- | --- | --- |
| 1 | O1-C2-N3-C4 -7°; C2-N3-C4-C5 -178°; O1-C2-N10-C11 153°; C2-N10-C11-C12 -48°; hydrogen bond N3-H···N19 1.93 Å | 0.00 |
| 2 | O1-C2-N3-C4 176°; C2-N3-C4-C5 53°; O1-C2-N10-C11 -8°; C2-N10-C11-C12 161° | 0.31 |
| 3 | O1-C2-N3-C4 177°; C2-N3-C4-C5 50°; O1-C2-N10-C11 -12°; C2-N10-C11-C12 162° | 0.54 |
| 4 | O1-C2-N3-C4 1°; C2-N3-C4-C5 -16°; O1-C2-N10-C11 10°; C2-N10-C11-C12 74° | 0.54 |
| 5 | O1-C2-N3-C4 3°; C2-N3-C4-C5 -23°; O1-C2-N10-C11 7°; C2-N10-C11-C12 155° | 0.92 |

O=C(Nc1ccccc1)N[C@H]1CCC[C@H]2C[C@H]2C1

| conformer | shape | ΔE (kcal/mol) |
| --- | --- | --- |
| 1 | O1-C2-N3-C4 -3°; C2-N3-C4-C5 -168°; O1-C2-N10-C11 -10°; C2-N10-C11-C12 163° | 0.00 |
| 2 | O1-C2-N3-C4 3°; C2-N3-C4-C5 -4°; O1-C2-N10-C11 163°; C2-N10-C11-C12 170° | 1.07 |
| 3 | O1-C2-N3-C4 175°; C2-N3-C4-C5 54°; O1-C2-N10-C11 -8°; C2-N10-C11-C12 -65° | 1.54 |
| 4 | O1-C2-N3-C4 1°; C2-N3-C4-C5 -16°; O1-C2-N10-C11 9°; C2-N10-C11-C12 -72° | 2.02 |
| 5 | O1-C2-N3-C4 -3°; C2-N3-C4-C5 19°; O1-C2-N10-C11 -10°; C2-N10-C11-C12 82° | 3.34 |